Isomers, calculated (gas phase, 298.15 K, ±0.2 kcal/mol)

**C11H13BrO**

isomer,enthalpy above the lowest of these (kcal/mol)
Br[C@H]1C[C@H](Cc2ccccc2)CO1,0.0
Br[C@H]1C[C@@H](Cc2ccccc2)CO1,0.1

**C4H8N2O4**

isomer,enthalpy above the lowest of these (kcal/mol)
COC/C(C[N+](=O)[O-])=N\O,0.0
COC/C(C[N+](=O)[O-])=N/O,1.6

**C8H8FN**

isomer,enthalpy above the lowest of these (kcal/mol)
Nc1ccc(/C=C\F)cc1,0.0
Nc1ccc(/C=C/F)cc1,0.9